## Reaction thermochemistry, computed (isolated molecules, 298.15 K, ±3 kJ/mol)

| reaction | type | reaction enthalpy (kJ/mol) | ΔG (kJ/mol) |
| --- | --- | --- | --- |
| CC(C)(C)C1CN(C(F)(F)F)CCO1 + C ⇌ CC(C)C + CC1CN(C(F)(F)F)CCO1 | exchange of groups with methane | 4.6 | -4.5 |
| CC(C)(C)C1CN(C(F)(F)F)CCO1 + ClCl ⇌ CC(C)(C)C1CN(C(F)(F)F)CC(Cl)O1 + Cl | chlorination of a saturated carbon | -143.2 | -140.6 |
| CC(C)(C)C1CN(C(F)(F)F)CCO1 + ClCl ⇌ CC(C)(C)C1OCCN(C(F)(F)F)C1Cl + Cl | chlorination of a saturated carbon | -126.5 | -122.6 |
| CC(C)(C)C1CN(C2CC2)CCO1 + [H][H] ⇌ CC(C)N1CCOC(C(C)(C)C)C1 | opening of the three-membered ring with hydrogen | -146.9 | -113.7 |
| CC(C)(C)C1CN(C2CC2)CCO1 + ClCl ⇌ CC(C)(C)C1CN(C2CC2)CC(Cl)O1 + Cl | chlorination of a saturated carbon | -138.4 | -136.0 |
| CC(C)(C)C1CN(C2CC2)CCO1 + ClCl ⇌ CC(C)(CCl)C1CN(C2CC2)CCO1 + Cl | chlorination of a saturated carbon | -122.6 | -119.4 |
| CC(C)(C)C1CN(C2CC2)CCO1 + [H][H] ⇌ CCCN1CCOC(C(C)(C)C)C1 | opening of the three-membered ring with hydrogen | -144.0 | -111.1 |